## Reaction energies, calculated (gas phase, 298.15 K, from a machine-learned potential, ±0.9 kcal/mol)

reaction	heat of reaction (kcal/mol)
C[Si](C)(C)NC(=O)c1nsc(N)n1 + chlorine, ClCl -> C[Si](C)(CCl)NC(=O)c1nsc(N)n1 + hydrogen chloride, Cl	-25.7
C[Si](C)(C)NC(=O)c1nsc(N)n1 + water, O -> C[Si](C)(C)N + Nc1nc(C(=O)O)ns1	9.1
C[Si](C)(C)NC1(OC(F)(F)F)CCCCO1 + chlorine, ClCl -> C[Si](C)(C)NC1(OC(F)(F)F)OCCCC1Cl + hydrogen chloride, Cl	-27.0
C[Si](C)(C)NC1(OC(F)(F)F)CCCCO1 + chlorine, ClCl -> C[Si](C)(C)NC1(OC(F)(F)F)CC(Cl)CCO1 + hydrogen chloride, Cl	-27.5